# Electron affinities of radicals (computed, gas phase, 298.15 K, ±0.5 kcal/mol)

| radical | anion | electron affinity (kcal/mol) |
| --- | --- | --- |
| [CH2]C(=O)c1cocc1[N+](=O)[O-] | [CH2-]C(=O)c1cocc1[N+](=O)[O-] | 54.1 |
| C=C(C=Cc1cccs1)C[O] | C=C(C=Cc1cccs1)C[O-] | 50.8 |